**Enthalpies of isomers (calculated, gas phase, 298.15 K, machine-learned potential, ±3 kJ/mol)**

**C10H16N6O5S**

isomer: enthalpy above the lowest of these (kJ/mol)
NN[C@H]1CCO[C@H](C(=O)Nc2nsnc2CO)N(C(=O)O)C1: 0
C[C@](CNC(=O)Nc1nnno1)(C[N+](=O)[O-])[C@H]1COCSC1: 360
CS(=O)(=O)[C@H](n1nnnc1/C=C\NC[C@H]1CCCO1)[N+](=O)[O-]: 473

**C5H5F3N4O**

CC(=O)Nc1n[nH]c(C(F)(F)F)n1: 0
FC(F)(F)O[C@H]1CNc2[nH]nnc21: 185
NNc1cc(OC(F)(F)F)cnn1: 208
C[C@H](F)C(=O)C(F)(F)c1nn[nH]n1: 224

**C9H15NO**

CC[C@H]1C=CCC[C@@H]1C(N)=O: 0
CC(=O)N[C@H]1CCC=C[C@@H]1C: 7
NC[C@@H]1C=C[C@H](CCO)C=C1: 136
CN(C)[C@H]1C=CCC[C@@H]1C=O: 152
COC[C@@H]1C=C[C@H](CN)C=C1: 181
CN(C)[C@@H]1C=C[C@H](CO)C=C1: 188
NC[C@H]1CCC=C[C@H]1[C@@H]1CO1: 193
CO[C@@H]1C=C[C@H](N(C)C)C=C1: 232

**C15H22**

CC[C@@H]1CC[C@@H](c2ccc(C)cc2)CC1: 0
CC[C@@H]1CC[C@@H](Cc2ccccc2)CC1: 6
CC(C)[C@@H]1CC[C@@H](c2ccccc2)CC1: 9
CC(C)(C)[C@H]1CC[C@@H](c2ccccc2)C1: 23
Cc1ccc([C@H]2CC[C@@H]2C(C)(C)C)cc1: 80